Geometry (calculated, isolated molecules, Å, at the energy minimum)

11
C3H3ClF3N
H 2.5995 -1.3060 0.0705
C 0.8850 -0.5893 0.4226
C -1.1376 0.4652 -0.6520
F -1.9733 -0.5606 -0.4842
F -0.5840 0.3390 -1.8587
C -0.0908 0.5503 0.4363
N 2.0617 -0.4455 0.0093
H -0.6110 0.6010 1.3902
F -1.8728 1.5820 -0.6581
Cl 0.2537 -2.1027 1.0524
H 0.4696 1.4666 0.2716

Structure: N=C(Cl)CC(F)(F)F

24
C9H11NO3
H 0.1784 -1.4874 -1.7182
H -1.8855 -2.9194 -0.8558
O 2.7427 1.2197 -1.1468
C 1.9809 0.2955 -1.2872
C -1.7495 -2.1467 -0.1017
C -0.0962 -0.9973 -0.7907
O -0.2033 2.1882 -0.1184
H 3.0419 -0.4898 -2.5791
C 0.0927 2.4323 2.0819
H -2.1233 -0.5387 -1.6805
O 2.2054 -0.7159 -2.1587
H -1.8523 0.0306 -0.0178
H -0.9549 3.8987 0.7645
C -1.6136 -0.7464 -0.7432
H -0.1952 -1.5518 1.3082
C 0.6902 1.1974 1.6751
N 0.8080 0.1302 -0.6018
C -0.2708 -2.0347 0.3344
H 1.2196 0.4838 2.2804
C 0.4861 1.1055 0.3391
H -2.4955 -2.2701 0.6777
H 0.3579 -2.9214 0.3099
C -0.4259 2.9845 0.9582
H 0.0622 2.8531 3.0706

Structure: O=C(O)N(c1ccco1)C1CCC1

32
C12H12N6O2
C 2.9431 0.5652 -0.7197
H 1.6488 3.5567 -1.6744
C 1.6806 2.5490 -1.2805
N -3.4013 -1.3075 0.5452
N -4.1205 0.6262 1.2882
C -4.6865 -1.4303 0.9692
H 4.0097 3.4542 -1.8260
C 1.8909 -1.3963 0.3646
C -1.8143 0.6292 0.4750
H 4.7913 0.2389 -1.4175
H -1.7860 1.6875 0.6952
N 4.1860 -0.0513 -0.6643
H 4.1147 -1.0569 -0.5971
H 1.3099 -2.4782 1.9683
C -0.7386 -0.0163 -0.0045
N 1.1295 -1.6257 1.4680
C 2.8969 1.8937 -1.1904
C 0.5048 1.9196 -0.8920
H 4.8599 2.3156 -0.9782
O 2.6414 -2.2583 -0.0714
H 0.6815 -0.8680 1.9488
O -4.9407 -3.7056 0.4900
H -0.4417 2.4214 -1.0304
C -3.0822 -0.0043 0.7604
H -0.7905 -1.0876 -0.1594
C 0.5292 0.6346 -0.3571
H -6.4653 -2.6275 1.2882
C 1.7673 -0.0405 -0.2553
H -2.8466 -2.0447 0.1459
N 4.0979 2.4712 -1.6238
C -5.4344 -2.6835 0.9165
N -5.1347 -0.2806 1.4184

Structure: NC(=O)c1c(/C=C/c2nnc(C=O)[nH]2)ccc(N)c1N

32
C12H12N6O2
N -0.5386 3.6013 1.3401
H -0.7397 1.3908 -2.6584
C -0.0127 -0.4085 -0.9314
N 0.0777 1.5000 1.4518
N 0.5384 3.5219 2.1726
N 0.6412 -3.9774 -0.2441
H 1.2896 -4.1384 -1.0024
C 0.7948 0.7437 -1.4555
H -3.0921 0.9174 -1.2133
C -0.7979 2.3769 0.9004
H 0.0419 -4.7774 -0.1199
H 0.1736 0.5121 1.2770
C -2.1649 0.9490 -0.6512
C 0.6630 -1.6268 -0.7489
H 2.5977 2.4598 3.5460
C 0.8948 2.2564 2.2227
H 2.4401 -2.4740 -0.3922
H -3.1269 -1.3848 0.0101
C -0.0666 -2.7778 -0.3819
C -1.4219 -2.6775 -0.1196
C 2.0156 1.7142 2.9892
N 0.2347 1.4779 -2.4432
O 1.9315 0.9693 -1.0585
C -2.0746 -1.4553 -0.2278
C -1.8983 2.0926 -0.0005
N 2.0187 -1.7848 -0.9971
C -1.3903 -0.3116 -0.6284
H 0.7175 2.3150 -2.7189
O 2.2752 0.5308 3.0029
H 2.5198 -0.9072 -0.9770
H -1.9733 -3.5614 0.1744
H -2.5680 2.9338 -0.1168

Structure: NC(=O)c1c(/C=C\c2nnc(C=O)[nH]2)ccc(N)c1N

18
C8H9Cl
H -0.8897 1.7773 -0.5206
Cl 2.0726 1.6856 -0.4271
H 1.3519 -1.2887 -0.9970
H -1.2463 0.3120 0.3870
C 0.7552 0.9504 0.5629
C -0.3885 -2.1936 -0.2718
C -0.3339 -0.0422 -1.5316
C -0.5124 0.7869 -0.2670
H 0.1096 3.0363 3.5747
C -0.9807 -2.8011 0.5849
C 0.3085 -1.4126 -1.2927
H -1.4976 -3.3492 1.3325
H 1.1405 -0.0200 0.8679
C 0.5261 1.7701 1.7425
H 0.2817 0.5024 -2.2466
H 0.3195 -1.9739 -2.2270
H -1.3148 -0.1824 -1.9863
C 0.2981 2.4425 2.7152

Structure: C#CCCC[C@@H](Cl)C#C

22
C7H11N3O
C -1.0200 -0.1943 -1.4597
H 3.7717 -2.6575 1.0009
N 0.5643 0.5276 0.5732
H 4.7389 -1.3551 1.7032
H -2.9417 1.6846 -1.7807
H 3.0990 0.3301 0.8412
H -4.7398 1.4404 -0.0597
H 2.2968 -0.8329 1.8899
N 0.1042 -0.8587 -1.3157
C 0.8519 -0.4473 -0.2784
H -3.5571 0.7982 1.0840
O 1.9916 -1.1164 -0.1342
N -0.5854 1.1893 0.4038
H 4.5769 -1.4894 -0.0519
H -2.5382 2.5914 -0.3260
C -2.6822 1.5891 -0.7254
C 4.0565 -1.6130 0.8952
H -3.9739 -0.1193 -0.3634
C -1.3854 0.8519 -0.5951
H -1.6629 -0.4808 -2.2840
C 2.8431 -0.7222 0.9544
C -3.8083 0.8843 0.0283

Structure: CCOc1ncc(CC)nn1